Computed conformers (isolated molecules, atoms numbered as in the SMILES, hydrogens last, from a machine-learned potential, ±0.1 kcal/mol)

C=Cn1cncc1OCC:

conformer: shape | energy above the lowest (kcal/mol)
1: C1-C2-N3-C4 -1°; C6-C7-O8-C9 0°; C7-O8-C9-C10 -179° | 0.00
2: C1-C2-N3-C4 179°; C6-C7-O8-C9 0°; C7-O8-C9-C10 -180° | 0.28
3: C1-C2-N3-C4 1°; C6-C7-O8-C9 4°; C7-O8-C9-C10 79° | 0.93
4: C1-C2-N3-C4 179°; C6-C7-O8-C9 -2°; C7-O8-C9-C10 -79° | 1.35

C=Cn1cncc1SC:

1: C1-C2-N3-C4 20°; C6-C7-S8-C9 -104° | 0.00
2: C1-C2-N3-C4 170°; C6-C7-S8-C9 106° | 1.41
3: C1-C2-N3-C4 -1°; C6-C7-S8-C9 0° | 2.33
4: C1-C2-N3-C4 171°; C6-C7-S8-C9 1° | 2.79

C=Cn1cnnc1[C@H](N[C@H]1CCN[C@H]2N[C@H]21)C(=O)OC:

1: C1-C2-N3-C4 12°; N6-C7-C8-N9 115°; C7-C8-N9-C10 174°; C8-N9-C10-C11 -179°; C7-C8-C17-O18 102° | 0.00
2: C1-C2-N3-C4 -17°; N6-C7-C8-N9 -121°; C7-C8-N9-C10 171°; C8-N9-C10-C11 174°; C7-C8-C17-O18 102° | 1.85
3: C1-C2-N3-C4 -19°; N6-C7-C8-N9 102°; C7-C8-N9-C10 171°; C8-N9-C10-C11 172°; C7-C8-C17-O18 106° | 2.17
4: C1-C2-N3-C4 153°; N6-C7-C8-N9 -106°; C7-C8-N9-C10 67°; C8-N9-C10-C11 55°; C7-C8-C17-O18 147° | 2.32
5: C1-C2-N3-C4 -150°; N6-C7-C8-N9 97°; C7-C8-N9-C10 -54°; C8-N9-C10-C11 99°; C7-C8-C17-O18 121° | 4.41

C=Cn1cnnc1O[C@H](O)n1ncc2c1C[C@H](SC)[C@H]2NN:

1: C1-C2-N3-C4 -16°; N6-C7-O8-C9 -27°; C7-O8-C9-O10 62°; O8-C9-O10-H28 -54°; O8-C9-N11-N12 -59°; hydrogen bond O10-H···N6 1.95 Å | 0.00
2: C1-C2-N3-C4 -20°; N6-C7-O8-C9 -52°; C7-O8-C9-O10 68°; O8-C9-O10-H28 -47°; O8-C9-N11-N12 -64°; hydrogen bond O10-H···N6 1.99 Å | 0.48
3: C1-C2-N3-C4 -14°; N6-C7-O8-C9 -60°; C7-O8-C9-O10 62°; O8-C9-O10-H28 -37°; O8-C9-N11-N12 -74°; hydrogen bond O10-H···N6 1.93 Å | 0.81
4: C1-C2-N3-C4 1°; N6-C7-O8-C9 8°; C7-O8-C9-O10 -166°; O8-C9-O10-H28 -83°; O8-C9-N11-N12 75°; hydrogen bond O10-H···N12 2.16 Å | 2.08
5: C1-C2-N3-C4 177°; N6-C7-O8-C9 6°; C7-O8-C9-O10 -165°; O8-C9-O10-H28 -83°; O8-C9-N11-N12 75°; hydrogen bond O10-H···N12 2.15 Å | 2.22